## Conformers, computed (gas phase, atoms numbered as in the SMILES, hydrogens last, ±0.4 kJ/mol)

### O=C(O)[C@@H]1[C@H]2CNCC[C@@H]2C[C@@H]1F

| conformer | shape | relative energy (kJ/mol) |
| --- | --- | --- |
| 1 | O1-C2-O3-H14 2°; O1-C2-C4-C5 3°; C4 on C5 equatorial; C11 on C10 equatorial | 0.0 |
| 2 | O1-C2-O3-H14 -2°; O1-C2-C4-C5 -168°; C4 on C5 equatorial; C11 on C10 equatorial | 3.4 |
| 3 | O1-C2-O3-H14 -177°; O1-C2-C4-C5 -90°; C4 on C5 equatorial; C11 on C10 equatorial | 11.6 |
| 4 | O1-C2-O3-H14 2°; O1-C2-C4-C5 0° | 22.2 |

### COC(=O)[C@@H](O)[C@@H](O)C[S@@](C)=O

| conformer | shape | relative energy (kJ/mol) |
| --- | --- | --- |
| 1 | C1-O2-C3-O4 0°; O2-C3-C5-O6 31°; C3-C5-O6-H17 -153°; C3-C5-C7-O8 68°; C5-C7-O8-H19 -60°; hydrogen bond O6-H···O12 1.84 Å; hydrogen bond O8-H···O4 2.00 Å | 0.0 |
| 2 | C1-O2-C3-O4 4°; O2-C3-C5-O6 26°; C3-C5-O6-H17 47°; C3-C5-C7-O8 -175°; C5-C7-O8-H19 25°; hydrogen bond O6-H···O12 1.77 Å; hydrogen bond O8-H···O6 2.07 Å | 0.2 |
| 3 | C1-O2-C3-O4 -4°; O2-C3-C5-O6 150°; C3-C5-O6-H17 23°; C3-C5-C7-O8 57°; C5-C7-O8-H19 78°; hydrogen bond O6-H···O4 2.12 Å; hydrogen bond O8-H···O12 1.91 Å | 3.3 |
| 4 | C1-O2-C3-O4 7°; O2-C3-C5-O6 34°; C3-C5-O6-H17 44°; C3-C5-C7-O8 160°; C5-C7-O8-H19 49°; hydrogen bond O6-H···O12 1.97 Å | 6.0 |
| 5 | C1-O2-C3-O4 -1°; O2-C3-C5-O6 176°; C3-C5-O6-H17 -5°; C3-C5-C7-O8 -58°; C5-C7-O8-H19 -53°; hydrogen bond O6-H···O4 2.01 Å | 9.5 |

### COC(=O)[C@@H](O)[C@@H](O)C[S@](C)=O

| conformer | shape | relative energy (kJ/mol) |
| --- | --- | --- |
| 1 | C1-O2-C3-O4 4°; O2-C3-C5-O6 24°; C3-C5-O6-H17 45°; C3-C5-C7-O8 -175°; C5-C7-O8-H19 33°; hydrogen bond O6-H···O12 1.85 Å; hydrogen bond O8-H···O6 2.10 Å | 0.0 |
| 2 | C1-O2-C3-O4 -3°; O2-C3-C5-O6 170°; C3-C5-O6-H17 20°; C3-C5-C7-O8 -44°; C5-C7-O8-H19 178°; hydrogen bond O6-H···O4 2.09 Å; hydrogen bond O8-H···O12 1.94 Å | 5.8 |
| 3 | C1-O2-C3-O4 1°; O2-C3-C5-O6 -177°; C3-C5-O6-H17 48°; C3-C5-C7-O8 -176°; C5-C7-O8-H19 34°; hydrogen bond O6-H···O12 1.84 Å; hydrogen bond O8-H···O6 2.14 Å | 7.0 |
| 4 | C1-O2-C3-O4 0°; O2-C3-C5-O6 40°; C3-C5-O6-H17 174°; C3-C5-C7-O8 178°; C5-C7-O8-H19 167°; hydrogen bond O6-H···O8 2.20 Å; hydrogen bond O8-H···O12 1.86 Å | 7.0 |
| 5 | C1-O2-C3-O4 0°; O2-C3-C5-O6 163°; C3-C5-O6-H17 171°; C3-C5-C7-O8 -179°; C5-C7-O8-H19 167°; hydrogen bond O6-H···O8 2.22 Å; hydrogen bond O8-H···O12 1.87 Å | 7.5 |

### COC(=O)[C@@H](O)[C@H](O)C[S@@](C)=O

| conformer | shape | relative energy (kJ/mol) |
| --- | --- | --- |
| 1 | C1-O2-C3-O4 -4°; O2-C3-C5-O6 175°; C3-C5-O6-H17 15°; C3-C5-C7-O8 -48°; C5-C7-O8-H19 -171°; hydrogen bond O6-H···O4 2.07 Å; hydrogen bond O8-H···O12 1.90 Å | 0.0 |
| 2 | C1-O2-C3-O4 2°; O2-C3-C5-O6 -13°; C3-C5-O6-H17 62°; C3-C5-C7-O8 -66°; C5-C7-O8-H19 -167°; hydrogen bond O8-H···O12 1.88 Å | 5.0 |
| 3 | C1-O2-C3-O4 -9°; O2-C3-C5-O6 164°; C3-C5-O6-H17 15°; C3-C5-C7-O8 -166°; C5-C7-O8-H19 44°; hydrogen bond O6-H···O4 2.04 Å; hydrogen bond O8-H···O6 2.13 Å | 7.0 |
| 4 | C1-O2-C3-O4 -1°; O2-C3-C5-O6 161°; C3-C5-O6-H17 10°; C3-C5-C7-O8 71°; C5-C7-O8-H19 -173°; hydrogen bond O6-H···O4 2.05 Å; hydrogen bond O8-H···O12 1.93 Å | 7.0 |
| 5 | C1-O2-C3-O4 8°; O2-C3-C5-O6 -33°; C3-C5-O6-H17 34°; C3-C5-C7-O8 -179°; C5-C7-O8-H19 46°; hydrogen bond O8-H···O6 2.24 Å | 15.2 |

### COC(=O)[C@@H](O)[C@H](O)C[S@](C)=O

| conformer | shape | relative energy (kJ/mol) |
| --- | --- | --- |
| 1 | C1-O2-C3-O4 2°; O2-C3-C5-O6 17°; C3-C5-O6-H17 48°; C3-C5-C7-O8 69°; C5-C7-O8-H19 -54°; hydrogen bond O6-H···O12 1.85 Å; hydrogen bond O8-H···O4 2.03 Å | 0.0 |
| 2 | C1-O2-C3-O4 2°; O2-C3-C5-O6 -11°; C3-C5-O6-H17 61°; C3-C5-C7-O8 -66°; C5-C7-O8-H19 -172°; hydrogen bond O8-H···O12 1.85 Å | 1.6 |
| 3 | C1-O2-C3-O4 3°; O2-C3-C5-O6 87°; C3-C5-O6-H17 -166°; C3-C5-C7-O8 -65°; C5-C7-O8-H19 50°; hydrogen bond O6-H···O12 1.71 Å; hydrogen bond O8-H···O4 1.98 Å | 2.5 |
| 4 | C1-O2-C3-O4 7°; O2-C3-C5-O6 27°; C3-C5-O6-H17 45°; C3-C5-C7-O8 45°; C5-C7-O8-H19 -32°; hydrogen bond O6-H···O12 1.99 Å; hydrogen bond O8-H···O4 1.82 Å | 6.3 |
| 5 | C1-O2-C3-O4 -1°; O2-C3-C5-O6 -12°; C3-C5-O6-H17 160°; C3-C5-C7-O8 -170°; C5-C7-O8-H19 -86°; hydrogen bond O6-H···O8 2.08 Å; hydrogen bond O8-H···O12 1.86 Å | 8.9 |

### NS(=O)(=O)[C@@]1(CCl)NCC[C@@H]2CCCC[C@@H](C=O)[C@H]2N1

| conformer | shape | relative energy (kJ/mol) |
| --- | --- | --- |
| 1 | H21-N1-S2-O3 137°; N1-S2-C5-C6 29°; S2-C5-C6-Cl7 65°; C15-C16-C17-O18 128°; hydrogen bond N20-H···O3 2.14 Å | 0.0 |
| 2 | H21-N1-S2-O3 -50°; N1-S2-C5-C6 172°; S2-C5-C6-Cl7 79°; C15-C16-C17-O18 136°; hydrogen bond N20-H···O18 2.25 Å | 5.4 |
| 3 | H21-N1-S2-O3 -127°; N1-S2-C5-C6 148°; S2-C5-C6-Cl7 69°; C15-C16-C17-O18 -172° | 13.9 |
| 4 | H21-N1-S2-O3 -153°; N1-S2-C5-C6 -75°; S2-C5-C6-Cl7 72°; C15-C16-C17-O18 137° | 14.0 |
| 5 | H21-N1-S2-O3 -53°; N1-S2-C5-C6 61°; S2-C5-C6-Cl7 -72°; C15-C16-C17-O18 -29°; hydrogen bond N20-H···O3 2.30 Å | 14.2 |